A relaxed molecule, calculated positions (Å). Atoms in the order of the SMILES, hydrogens last

COC(Cc1ccc(F)cc1)(OC)N(C)C

Positions:
C1 0.359 -3.421 0.904
O2 -0.578 -2.361 0.759
C3 -0.055 -1.190 0.182
C4 -1.266 -0.237 0.176
C5 -0.979 1.172 -0.269
C6 -0.521 1.463 -1.557
C7 -0.244 2.768 -1.943
C8 -0.435 3.787 -1.028
F9 -0.168 5.051 -1.396
C10 -0.901 3.546 0.250
C11 -1.171 2.231 0.616
O12 0.435 -1.439 -1.113
C13 -0.476 -2.066 -1.998
N14 1.097 -0.763 0.940
C15 2.008 0.198 0.337
C16 0.793 -0.415 2.314
H17 1.095 -3.197 1.674
H18 0.883 -3.614 -0.032
H19 -0.223 -4.293 1.188
H20 -2.042 -0.690 -0.442
H21 -1.661 -0.224 1.191
H22 -0.355 0.663 -2.262
H23 0.116 3.001 -2.934
H24 -1.047 4.368 0.935
H25 -1.538 2.029 1.615
H26 -0.962 -2.921 -1.529
H27 -1.244 -1.374 -2.350
H28 0.112 -2.401 -2.846
H29 2.949 0.153 0.885
H30 2.197 -0.067 -0.697
H31 1.638 1.230 0.380
H32 0.346 0.583 2.417
H33 0.116 -1.149 2.745
H34 1.720 -0.422 2.887